## Geometry (calculated, gas phase, Å, at the energy minimum)

23
C10H11FO
H 0.8017 -3.5145 2.8996
C 0.8547 0.0021 0.6264
H -2.0176 -1.0612 -0.7976
H 2.1639 -1.2067 1.8038
H 1.9344 -3.8360 1.5948
H 0.2825 -4.4471 1.4977
C -0.6959 3.6818 -1.4997
C -1.1004 -1.0891 -0.2236
C 0.4655 -2.3374 1.1351
C -0.7096 -2.2729 0.3940
H 0.7048 2.6612 -0.1830
C 0.8932 -3.6052 1.8168
C 1.2415 -1.1781 1.2378
F -1.8611 3.3622 -2.1737
C -0.3296 0.0684 -0.1179
C -0.7892 1.2867 -0.7919
H -0.9377 4.5130 -0.8395
H 0.6002 3.4143 -2.8785
H -1.3268 -3.1561 0.2950
H 1.4839 0.8760 0.7243
O 0.2403 4.1644 -2.3963
H -1.6996 1.1893 -1.3709
C -0.1991 2.4849 -0.7526

Structure: Cc1ccc(/C=C/[C@@H](O)F)cc1

20
C6H11NOS
H 2.3071 0.7122 1.9650
H 1.0631 1.7228 2.7143
C 0.8725 0.7445 -0.7382
H -0.7171 0.4316 1.7334
O -0.1925 1.0078 -1.6297
C 1.3021 1.1152 1.8442
H 1.1802 -1.2571 0.0861
H -2.1096 0.3449 -1.8357
C -0.8774 -0.8893 -0.4889
H -0.0941 -1.5244 -2.2537
H 0.4018 -0.8123 2.2927
C 0.4472 -0.4546 0.1498
C -1.3650 0.4450 -1.0498
H 1.7505 0.5506 -1.3484
C 0.2830 0.0170 1.5947
N -0.6439 -1.9166 -1.4974
H -1.7504 1.0986 -0.2604
H -1.5230 -2.2061 -1.9073
S 1.2235 2.1618 0.3681
H -1.5581 -1.2915 0.2613

Structure: N[C@@H]1CO[C@H]2SCC[C@@H]12

20
C6H11NOS
H 1.4267 -2.4942 0.7053
C -0.2675 0.0289 1.2386
O 0.3260 -1.1342 1.7677
C 0.1146 2.5121 0.5217
C 0.4512 -2.0172 0.6349
H 0.4105 1.8640 -1.5324
H 1.1069 -1.4140 -1.3605
H -1.1667 1.4198 -0.8590
S -0.0349 1.5908 2.1196
C -0.1036 1.5166 -0.6365
C 0.2984 -1.1774 -0.6630
H -1.1121 -0.8874 -2.1167
C 0.4382 0.2210 -0.0817
H -1.1883 -2.3552 -1.4281
H 1.1139 2.9404 0.4755
H -0.3284 -2.7814 0.6779
H -0.6114 3.3203 0.5144
N -1.0317 -1.3749 -1.2336
H 1.4943 0.3638 0.1683
H -1.3361 -0.1417 1.0875

Structure: N[C@@H]1CO[C@H]2SCC[C@H]12

15
C4H4F3N3O
H 1.7372 -0.8990 -0.9631
F 0.4462 -0.0867 1.9351
C -0.2033 -0.7542 0.9569
N -0.4966 -0.0205 -1.3700
N -0.5739 0.2378 -0.0367
O 0.5051 -1.7661 0.4651
N -0.9625 1.0154 -1.9909
H 2.3729 -0.8826 0.7133
C -1.3675 1.9591 -1.0919
H 2.2926 -2.4059 -0.1972
C 1.8170 -1.4476 -0.0299
F -1.3374 1.9449 1.3469
F -1.3135 -1.2541 1.4973
C -1.1245 1.4594 0.1493
H -1.7919 2.9001 -1.3842

Structure: COC(F)(F)n1nncc1F

34
C16H16O2
H 0.9124 2.5114 -4.1580
C -1.8451 3.6343 -2.5722
C 0.1103 -0.6531 1.5321
H 0.9522 -0.1297 -0.4150
C -1.7752 2.8431 -1.4299
C 1.7252 -4.7503 3.9586
H 0.2596 -1.6898 3.8666
C -0.7457 1.9186 -1.2535
H -2.6548 4.3436 -2.6822
C 0.8048 -2.8540 2.1380
H -1.6975 5.1563 -4.7170
C -0.9572 4.3654 -4.8186
O -1.0941 -0.5439 2.2287
C 1.7955 -4.9995 2.5899
H 1.3936 -4.2296 0.6160
C 0.1500 2.6058 -3.3950
C 0.2219 1.8157 -2.2605
C 0.1478 0.1364 0.2578
O 0.3906 -1.9879 1.1583
C -0.7243 1.1057 -0.0329
H -1.7960 -0.8192 1.6306
H 1.1142 -3.3510 5.4628
H -2.5311 2.9439 -0.6615
H 1.0409 1.1176 -2.1562
C 0.7146 -2.5973 3.5028
H 2.0817 -5.4843 4.6661
H -1.2314 3.7568 -5.6809
H 0.8788 -0.3112 2.2303
C -0.8862 3.5281 -3.5738
H 0.0062 4.8252 -5.0355
H -1.4991 1.3307 0.6918
H 2.2119 -5.9289 2.2279
C 1.3396 -4.0572 1.6813
C 1.1856 -3.5518 4.4030

Structure: Cc1ccc(/C=C/[C@@H](O)Oc2ccccc2)cc1